# Tautomers (computed, isolated molecules, 298.15 K, machine-learned potential, ±2 kJ/mol)

{"tautomer_a": "C=CC(NC=CC)NC(C)=O", "tautomer_b": "C=CC(N=C(C)O)NC=CC", "delta_h_a_to_b_kj_per_mol": 52.7, "delta_g_a_to_b_kj_per_mol": 55.6}
{"tautomer_a": "C=CC(NC=CC)NC(C)=O", "tautomer_b": "C=CC(NC=CC)NC(=C)O", "delta_h_a_to_b_kj_per_mol": 108.9, "delta_g_a_to_b_kj_per_mol": 112.4}
{"tautomer_a": "C=CC(NC=CC)NC(C)=O", "tautomer_b": "C=CC(N=CCC)N=C(C)O", "delta_h_a_to_b_kj_per_mol": 28.6, "delta_g_a_to_b_kj_per_mol": 31.9}
{"tautomer_a": "C=CC(NC=CC)NC(C)=O", "tautomer_b": "C=CC(N=CCC)NC(=C)O", "delta_h_a_to_b_kj_per_mol": 90.3, "delta_g_a_to_b_kj_per_mol": 92.5}